Distorted molecules: calculated positions (Å) and forces (eV/Å, ±0.009); atoms in the order of the SMILES, hydrogens last

## CC(=O)C/C=C/C=N\N(C)C

Energy above the relaxed shape: 0.286 eV

atom x y z Fx Fy Fz
C1 -1.533 -4.317 -0.336 -0.020 0.139 -0.081
C2 -0.830 -3.302 0.526 0.286 -0.453 0.794
O3 0.154 -3.577 1.174 0.388 -0.340 -0.073
C4 -1.412 -1.940 0.643 -1.344 1.052 -4.548
C5 -0.573 -0.890 1.198 0.693 0.205 1.192
C6 -0.254 0.285 0.644 -0.127 -0.107 -0.137
C7 0.564 1.259 1.353 0.018 -0.007 0.036
N8 1.028 2.368 0.906 -0.028 -0.028 -0.021
N9 0.746 2.616 -0.473 0.004 0.018 0.016
C10 1.718 1.890 -1.287 0.017 0.012 -0.022
C11 0.911 4.048 -0.679 0.026 -0.012 -0.026
H12 -1.136 -5.308 -0.141 0.014 0.056 0.018
H13 -1.378 -4.063 -1.385 -0.013 -0.017 -0.023
H14 -2.607 -4.297 -0.154 0.003 0.008 0.000
H15 -1.693 -1.616 -0.479 0.492 -0.650 2.089
H16 -2.391 -2.005 1.075 -0.550 -0.094 0.659
H17 -0.181 -1.145 2.176 0.201 0.239 0.110
H18 -0.618 0.562 -0.337 -0.020 -0.004 -0.023
H19 0.799 1.050 2.392 0.001 -0.005 0.006
H20 1.592 0.818 -1.156 0.000 -0.016 0.003
H21 1.544 2.137 -2.333 0.006 -0.002 0.017
H22 2.747 2.159 -1.020 -0.020 -0.001 -0.006
H23 0.689 4.276 -1.720 0.002 0.001 0.009
H24 1.929 4.379 -0.441 -0.015 -0.004 -0.003
H25 0.211 4.583 -0.044 -0.013 0.009 0.012

Bond to hydrogen, length, relaxed length, force on H away from its neighbour:
C1–H12 1.085 1.085 -0.043
C1–H13 1.090 1.090 0.016
C1–H14 1.089 1.089 -0.003
C4–H15 1.201 1.091 -2.242
C4–H16 1.072 1.096 0.774
C5–H17 1.084 1.084 0.116
C6–H18 1.082 1.082 0.027
C7–H19 1.086 1.086 0.007
C10–H20 1.087 1.087 0.016
C10–H21 1.089 1.089 -0.018
C10–H22 1.097 1.097 -0.020
C11–H23 1.089 1.089 -0.009
C11–H24 1.097 1.097 -0.016
C11–H25 1.086 1.086 0.020

## C[S@@](=O)C[C@@H](O)C(F)(F)F

Energy above the relaxed shape: 2.765 eV

atom x y z Fx Fy Fz
C1 -2.056 -1.467 1.159 -3.344 -2.131 -8.497
S2 -1.722 -0.106 -0.056 1.680 -4.043 0.398
O3 -1.837 1.117 0.679 -0.911 3.188 1.464
C4 0.177 -0.415 -0.078 -3.361 1.847 3.845
C5 0.611 0.852 -0.575 4.095 2.245 -5.955
O6 0.636 1.937 0.225 -3.559 1.377 1.970
C7 2.075 0.691 -1.002 3.969 -1.641 -0.186
F8 2.812 0.271 0.043 -0.182 0.106 -0.221
F9 2.137 -0.410 -1.925 -0.030 2.511 1.136
F10 2.880 1.761 -1.515 -2.946 -2.295 0.595
H11 -1.733 -2.472 0.620 -1.013 1.919 0.726
H12 -1.542 -1.478 1.940 4.514 0.847 6.716
H13 -3.112 -1.465 1.359 -0.367 -0.111 -0.004
H14 0.568 -0.513 0.953 -0.511 -0.337 -0.459
H15 0.265 -1.214 -0.662 0.938 -3.101 -2.411
H16 0.401 1.026 -1.726 -1.709 0.143 1.830
H17 -0.351 2.081 0.569 2.736 -0.521 -0.946

Bond to hydrogen, length, relaxed length, force on H away from its neighbour:
C1–H11 1.185 1.089 -2.233
C1–H12 0.935 1.088 8.081
C1–H13 1.075 1.086 0.360
C4–H14 1.107 1.090 -0.578
C4–H15 0.994 1.089 3.994
C5–H16 1.183 1.098 -1.456
O6–H17 1.055 0.970 -2.939